Electron affinities of radicals (computed, isolated molecules, 298.15 K, ±2 kJ/mol)

radical                   anion                      electron affinity (kJ/mol)
[CH2]C(=O)COC(=O)NCC1CC1  [CH2-]C(=O)COC(=O)NCC1CC1  201.3
CC(=O)[CH]OC(=O)NCC1CC1   CC(=O)[CH-]OC(=O)NCC1CC1   169.4
CC(=O)COC(=O)[N]CC1CC1    CC(=O)COC(=O)[N-]CC1CC1    295.3